## Computed bond dissociation enthalpies (gas phase, 298.15 K, machine-learned potential, ±0.5 kcal/mol)

### C=C(C)C=NOC(C)=O

bond: radicals formed, bond dissociation enthalpy (kcal/mol)
- C-H: [CH]=C(C)C=NOC(C)=O + [H] (hydrogen atom), 112.8
- C-C: C=[C]C + [CH]=NOC(C)=O, 109.5
- C-H: C=C(C)[C]=NOC(C)=O + [H] (hydrogen atom), 105.0
- C-H: [CH2]C(=O)ON=CC(=C)C + [H] (hydrogen atom), 98.5
- C-C: C=[C]C=NOC(C)=O + [CH3] (methyl radical), 95.5
- C-C: C=C(C)C=NO[C]=O + [CH3] (methyl radical), 92.2
- C-H: [CH2]C(=C)C=NOC(C)=O + [H] (hydrogen atom), 91.0
- C-O: C=C(C)C=N[O] + C[C]=O (acetyl radical), 73.1
- N-O: C=C(C)C=[N] + CC([O])=O, 51.6

### CC=CCNC(C)=O

- C-H: CC=[C]CNC(C)=O + [H] (hydrogen atom), 109.7
- C-H: C[C]=CCNC(C)=O + [H] (hydrogen atom), 108.1
- N-H: CC=CC[N]C(C)=O + [H] (hydrogen atom), 107.7
- C-C: [CH3] (methyl radical) + [CH]=CCNC(C)=O, 101.7
- C-H: [CH2]C(=O)NCC=CC + [H] (hydrogen atom), 98.5
- C-N: CC=CC[NH] + C[C]=O (acetyl radical), 96.7
- C-C: [CH]=CC + [CH2]NC(C)=O, 94.4
- C-C: CC=CCN[C]=O + [CH3] (methyl radical), 87.9
- C-H: [CH2]C=CCNC(C)=O + [H] (hydrogen atom), 87.6
- C-N: [CH2]C=CC + CC([NH])=O, 80.6
- C-H: CC=C[CH]NC(C)=O + [H] (hydrogen atom), 79.8

### COCCC(=N)N

- N-H: COCCC([NH])=N + [H] (hydrogen atom), 101.1
- C-N: COCC[C]=N + [NH2] (amino radical), 97.8
- C-H: [CH2]OCCC(=N)N + [H] (hydrogen atom), 96.9
- N-H: COCCC(=[N])N + [H] (hydrogen atom), 95.5
- C-H: CO[CH]CC(=N)N + [H] (hydrogen atom), 95.4
- C-H: COC[CH]C(=N)N + [H] (hydrogen atom), 93.9
- C-C: [CH2]COC + N=[C]N, 91.8
- C-O: C[O] (methoxy radical) + [CH2]CC(=N)N, 87.2
- C-O: [CH3] (methyl radical) + N=C(N)CC[O], 84.2
- C-C: [CH2]OC + [CH2]C(=N)N, 81.3